Computed reaction energies (gas phase, 298.15 K, from a machine-learned potential, ±0.6 kcal/mol)

reaction: type | ΔH (kcal/mol) | Gibbs energy of reaction (kcal/mol)
C=CS(=O)(=O)NCC#N + O (water) -> N#CCNS(=O)(=O)CCO: reverse of the loss of water | -13.6 | -1.9
NC(=O)CNS(=O)(=O)CCO -> N#CCNS(=O)(=O)CCO + O (water): reverse of the addition of water to the C≡N bond | 25.0 | 12.8